Calculated reaction thermochemistry (isolated molecules, 298.15 K, from a machine-learned potential, ±3 kJ/mol)

{"reaction": "NCCNC(=O)CO[N+](=O)[O-] + C = CCNC(=O)CO[N+](=O)[O-] + CN", "heat_of_reaction_kj_per_mol": 27.5, "gibbs_energy_of_reaction_kj_per_mol": 17.4}
{"reaction": "NCCNC(=O)C[N+](=O)[O-] + O = NCCN + O=C(O)C[N+](=O)[O-]", "heat_of_reaction_kj_per_mol": 46.6, "gibbs_energy_of_reaction_kj_per_mol": 40.0}
{"reaction": "NCCNC(=O)Cc1ccccc1 + ClCl = NCCNC(=O)Cc1ccccc1Cl + Cl", "heat_of_reaction_kj_per_mol": -123.9, "gibbs_energy_of_reaction_kj_per_mol": -119.4}
{"reaction": "NCCNC(=O)Cc1ccco1 + C = CCNC(=O)Cc1ccco1 + CN", "heat_of_reaction_kj_per_mol": 24.6, "gibbs_energy_of_reaction_kj_per_mol": 15.0}
{"reaction": "NCNC(=O)CCO + C = CCC(=O)NCN + CO", "heat_of_reaction_kj_per_mol": 35.4, "gibbs_energy_of_reaction_kj_per_mol": 23.9}
{"reaction": "NCNC(=O)CCc1ccccc1 + O[N+](=O)[O-] = NCNC(=O)CCc1ccc([N+](=O)[O-])cc1 + O", "heat_of_reaction_kj_per_mol": -128.1, "gibbs_energy_of_reaction_kj_per_mol": -122.2}
{"reaction": "NCNC(=O)CO + ClCl = NC(Cl)NC(=O)CO + Cl", "heat_of_reaction_kj_per_mol": -129.1, "gibbs_energy_of_reaction_kj_per_mol": -124.7}
{"reaction": "Nc1ccc(CNC(=O)CC2CC2)cc1 + ClCl = Nc1ccc(C(Cl)NC(=O)CC2CC2)cc1 + Cl", "heat_of_reaction_kj_per_mol": -127.4, "gibbs_energy_of_reaction_kj_per_mol": -125.4}
{"reaction": "O=C(CB(O)O)NCS + C = CCB(O)O + O=CNCS", "heat_of_reaction_kj_per_mol": 68.5, "gibbs_energy_of_reaction_kj_per_mol": 56.0}